# Calculated tautomeric equilibria (isolated molecules, 298.15 K, ±0.4 to 1 kcal/mol)

tautomer A	tautomer B	ΔH (A to B) (kcal/mol)	ΔG (A to B) (kcal/mol)
CP(C)C1(O)CC(S)SC1N=C(O)c1nnc(Br)o1	CP(C)C1(O)CC(S)SC1NC(=O)c1nnc(Br)o1	-16.5	-16.1
CC(CC(F)F)OC(O)=CCCO	CC(CC(F)F)OC(=O)CCCO	-23.3	-23.0
C#CC=C(C)C(=C)O	C#CC=C(C)C(C)=O	-10.4	-11.1
OC1=C(OC(F)(F)F)C(O)N1	O=C1NC(O)C1OC(F)(F)F	-31.3	-31.4
OC1=NC(O)C1OC(F)(F)F	O=C1NC(O)C1OC(F)(F)F	-15.6	-15.6
CC(C=[N+]([O-])O)CC1CC1	CC(CC1CC1)C[N+](=O)[O-]	-11.9	-11.8
COC(=O)CC(C)C=C(O)OC	COC(=O)CC(C)CC(=O)OC	-22.2	-23.4
COC(O)=CC(C)C=C(O)OC	COC(=O)CC(C)CC(=O)OC	-51.7	-51.9
COC(O)=CC(Cl)=CO	COC(=O)CC(Cl)C=O	-27.7	-28.4
COC(=O)CC(Cl)=CO	COC(=O)CC(Cl)C=O	-6.0	-6.2
COC(O)=CC(Cl)C=O	COC(=O)CC(Cl)C=O	-24.0	-23.8
NN(C(O)=NCCC(O)=C1CCCC2CNCC12)c1nc(Cl)ns1	NN(C(=O)NCCC(=O)C1CCCC2CNCC21)c1nc(Cl)ns1	-33.7	-34.6
NN(C(O)=NCC=C(O)C1CCCC2CNCC21)c1nc(Cl)ns1	NN(C(=O)NCCC(=O)C1CCCC2CNCC21)c1nc(Cl)ns1	-34.1	-34.7
NN(C(=O)NCCC(O)=C1CCCC2CNCC12)c1nc(Cl)ns1	NN(C(=O)NCCC(=O)C1CCCC2CNCC21)c1nc(Cl)ns1	-13.1	-12.4
NN(C(=O)NCC=C(O)C1CCCC2CNCC21)c1nc(Cl)ns1	NN(C(=O)NCCC(=O)C1CCCC2CNCC21)c1nc(Cl)ns1	-10.4	-11.3